Bonds broken and formed (calculated, isolated molecules, 298.15 K, bond dissociation enthalpies in kJ/mol, machine-learned potential, ±3 kJ/mol):

C=CC(C#N)Cc1ccc(Cl)cc1 + chlorine (ClCl) -> C=CC(Cl)(C#N)Cc1ccc(Cl)cc1 + hydrogen chloride (Cl); broken C-H in C=CC(C#N)Cc1ccc(Cl)cc1 337, Cl-Cl in chlorine (ClCl) 242; formed C-Cl in C=CC(Cl)(C#N)Cc1ccc(Cl)cc1 257, H-Cl in hydrogen chloride (Cl) 431; ΔH 579 - 688 = -109 kJ/mol